A distorted molecule, computed forces (eV/Å, ±0.009) and positions (Å). Atoms in the order of the SMILES, hydrogens last

## N#C[C@@H](CC(F)F)C1CCC1

Energy above the relaxed shape: 10.298 eV

atom,Fx (eV/Å),Fy (eV/Å),Fz (eV/Å),x (Å),y (Å),z (Å)
N1,2.189,-0.012,-7.339,-1.205,-0.734,3.003
C2,-2.281,0.531,8.906,-0.808,-0.715,1.817
C3,3.420,-0.481,-1.498,-0.223,-0.566,0.540
C4,-1.543,4.677,1.484,-0.953,-1.558,-0.443
C5,8.322,10.470,17.005,-0.864,-3.050,-0.251
F6,-1.944,-0.742,-1.142,0.504,-3.404,-0.153
F7,-11.032,-10.304,-14.268,-1.640,-3.448,-0.936
C8,-11.921,-5.933,-1.302,0.158,0.959,0.119
C9,-9.347,5.054,3.925,0.877,1.868,0.837
C10,8.236,-1.576,-4.593,1.115,2.485,-0.363
C11,-4.025,1.862,0.730,0.719,1.311,-1.178
H12,-1.402,-0.767,0.418,0.889,-0.851,0.582
H13,1.394,0.293,-3.057,-0.606,-1.263,-1.352
H14,2.517,-1.865,0.832,-2.100,-1.100,-0.568
H15,2.853,-0.628,-1.213,-1.471,-3.123,0.850
H16,3.617,-0.707,0.212,-1.177,1.411,0.046
H17,0.039,0.311,-0.500,0.380,2.331,1.700
H18,12.357,-4.930,5.162,1.657,1.617,1.132
H19,-0.021,-0.595,1.580,2.130,2.804,-0.755
H20,-6.046,8.905,-2.668,0.728,3.240,-0.671
H21,-0.736,0.306,-0.940,0.053,1.388,-1.988
H22,5.357,-3.870,-1.734,1.440,0.724,-1.393